Calculated reaction enthalpies from bond strengths (gas phase, 298.15 K, bond dissociation enthalpies in kJ/mol, machine-learned potential, ±3 kJ/mol)

CC(=O)OC1CCCC(Cc2ccccc2)N1 + chloromethane (CCl) -> CC1CCCC(Cc2ccccc2)N1 + CC(=O)OCl: ΔH 167.4 kJ/mol
  broken: C-O in CC(=O)OC1CCCC(Cc2ccccc2)N1 365.9, C-Cl in chloromethane (CCl) 349.7
  formed: C-C in CC1CCCC(Cc2ccccc2)N1 351.5, O-Cl in CC(=O)OCl 196.7

CC(=O)OC1CCCC(N(C)C)N1 + hydrogen fluoride (F) -> CN(C)C1CCCC(F)N1 + acetic acid (CC(=O)O): ΔH -6.6 kJ/mol
  broken: C-O in CC(=O)OC1CCCC(N(C)C)N1 359.9, F-H in hydrogen fluoride (F) 570.3
  formed: C-F in CN(C)C1CCCC(F)N1 479.5, O-H in acetic acid (CC(=O)O) 457.3